Binding of pairs of molecules, calculated (gas phase, best geometry found, against the relaxed molecules far apart, ±0.004 eV):

pair	energy gained on contact (eV)
C[C@@](N)(O)S with CO	0.441
C1=C(C2CC2)C1 with C#C	0.107
CO[C@@H](O)Cl with C=O	0.352
O=C(S)CBr with CC=O	0.248
OCCS with CC(C)=O	0.168
N=C=NCBr with C#C	0.141
C[SiH2]F with CN	0.255
C[C@@H](Br)CC=O with c1cnc[nH]1	0.287